## Geometry and vibrations of C[Si](C)(CC(N)=O)C1(O)CCCCC1, C10H21NO2Si (computed, gas phase, Å, at the energy minimum)

35
C10H21NO2Si
C 0.04 0.46 -0.46
H 0.19 -0.93 -1.84
O 0.62 -2.70 -1.22
N 0.28 -3.79 0.72
H 1.53 0.59 1.09
H -0.29 2.33 0.54
H 1.72 -0.81 0.04
H 0.17 -1.10 2.54
Si -1.25 -0.46 0.60
H -3.21 0.38 -0.63
C -2.94 0.30 0.42
H -1.54 -1.00 3.01
H 2.87 3.06 -1.41
H 2.24 2.91 0.22
C 0.74 2.74 -1.31
H -2.08 -2.80 0.62
C -1.42 -2.24 -0.05
C -0.28 1.95 -0.49
H -3.70 -0.30 0.92
H -2.97 1.30 0.85
H 2.48 0.65 -1.81
H 3.49 0.86 -0.39
C 2.15 2.52 -0.80
H 1.14 -4.29 0.59
H -0.35 -4.08 1.44
H 0.67 2.41 -2.35
C -0.11 -2.93 -0.26
H -1.28 2.10 -0.90
C 2.49 1.03 -0.79
C 1.47 0.25 0.05
O -0.10 -0.00 -1.81
H 0.48 3.80 -1.29
H -1.91 -2.16 -1.03
C -0.76 -0.53 2.40
H -0.59 0.47 2.80

Harmonic vibrations (cm^-1): 31, 75, 84, 93, 121, 154, 169, 174, 182, 190, 198, 201, 225, 235, 283, 289, 317, 355, 403, 412, 428, 495, 498, 520, 592, 626, 673, 684, 696, 699, 724, 763, 764, 784, 827, 842, 852, 860, 865, 909, 919, 930, 942, 982, 1058, 1064, 1068, 1079, 1099, 1156, 1161, 1167, 1180, 1200, 1284, 1287, 1290, 1303, 1311, 1353, 1371, 1382, 1383, 1390, 1395, 1430, 1459, 1461, 1466, 1470, 1474, 1475, 1484, 1487, 1493, 1506, 1628, 1725, 3004, 3007, 3016, 3024, 3028, 3038, 3040, 3049, 3071, 3073, 3076, 3086, 3092, 3105, 3110, 3111, 3116, 3118, 3607, 3637, 3748
Zero-point energy: 191.2 kcal/mol
Entropy at 298.15 K (vibrations below 60 cm^-1 counted as 60): 538.9 J/(mol K)
Rotational constants (GHz): 0.857, 0.471, 0.385